Calculated enthalpies of isomers (gas phase, 298.15 K, from a machine-learned potential, ±1 kJ/mol)

C9H21N3S:

{"isomer": "CC(C)(C)[C@@H]1CCS[C@@](N)(NN)C1", "delta_h_relative_to_the_lowest_isomer_listed_kj_per_mol": 2}
{"isomer": "CC(C)(C)[C@@H]1CCS[C@](N)(NN)C1", "delta_h_relative_to_the_lowest_isomer_listed_kj_per_mol": 0}

C11H8ClNO2:

{"isomer": "N#C/C(O)=C/C(=O)Cc1ccc(Cl)cc1", "delta_h_relative_to_the_lowest_isomer_listed_kj_per_mol": 0}
{"isomer": "N#C/C(O)=C\\C(=O)Cc1ccc(Cl)cc1", "delta_h_relative_to_the_lowest_isomer_listed_kj_per_mol": 40}

C5H11NO3:

{"isomer": "CC(C)COC[N+](=O)[O-]", "delta_h_relative_to_the_lowest_isomer_listed_kj_per_mol": 271}
{"isomer": "COC(=O)COCCN", "delta_h_relative_to_the_lowest_isomer_listed_kj_per_mol": 38}
{"isomer": "CC(=O)OCOCCN", "delta_h_relative_to_the_lowest_isomer_listed_kj_per_mol": 0}
{"isomer": "COCOCNC(C)=O", "delta_h_relative_to_the_lowest_isomer_listed_kj_per_mol": 17}

C5H8O4S2:

{"isomer": "CS(=O)(=O)[C@@H]1C(=O)OC[C@H]1S", "delta_h_relative_to_the_lowest_isomer_listed_kj_per_mol": 0}
{"isomer": "CS(=O)(=O)[C@@H]1C(=O)OC[C@@H]1S", "delta_h_relative_to_the_lowest_isomer_listed_kj_per_mol": 9}